**Computed deprotonation enthalpy by substituent (gas phase, 298.15 K, from a machine-learned potential, ±0.5 kcal/mol)**

| substituent | molecule | product | deprotonation enthalpy (kcal/mol) |
| --- | --- | --- | --- |
| nitro | CC(C)CCC[N+](=O)[O-] | CC(C)CC[CH-][N+](=O)[O-] | 355.2 |
| azidocarbonyl | CC(C)CCCC(=O)N=[N+]=[N-] | CC(C)CC[CH-]C(=O)N=[N+]=[N-] | 355.5 |
| formyl | CC(C)CCCC=O | CC(C)CC[CH-]C=O | 363.1 |
| acetyl | CC(=O)CCCC(C)C | CC(=O)[CH-]CCC(C)C | 363.5 |
| methylsulfonyl | CC(C)CCCS(C)(=O)=O | CC(C)CC[CH-]S(C)(=O)=O | 368.1 |
| carboxy | CC(C)CCCC(=O)O | CC(C)CC[CH-]C(=O)O | 368.5 |
| methoxycarbonyl | COC(=O)CCCC(C)C | COC(=O)[CH-]CCC(C)C | 371.3 |
| cyano | CC(C)CCCC#N | CC(C)CC[CH-]C#N | 373.3 |
| carbamoyl | CC(C)CCCC(N)=O | CC(C)CC[CH-]C(N)=O | 373.7 |

| substituent | molecule | product | deprotonation enthalpy (kcal/mol) |
| --- | --- | --- | --- |
| trifluoromethyl | O=C(Cc1ccco1)CC(F)(F)F | O=C([CH-]C(F)(F)F)Cc1ccco1 | 344.5 |
| dimethylphosphino | CP(C)CC(=O)Cc1ccco1 | CP(C)[CH-]C(=O)Cc1ccco1 | 350.7 |
| phenoxy | O=C(COc1ccccc1)Cc1ccco1 | O=C([CH-]Oc1ccccc1)Cc1ccco1 | 352.3 |
| hydroxy | O=C(CO)Cc1ccco1 | O=C([CH-]O)Cc1ccco1 | 356.3 |
| methyl | CCC(=O)Cc1ccco1 | C[CH-]C(=O)Cc1ccco1 | 362.2 |
| H | 2-(2-oxopropyl)furan (CC(=O)Cc1ccco1) | [CH2-]C(=O)Cc1ccco1 | 362.8 |